**Isomers of C9H10F2N5O5P (computed, isolated molecules, 298.15 K, from a machine-learned potential, ±0.3 kcal/mol)**

| isomer | enthalpy above the lowest of these (kcal/mol) |
| --- | --- |
| CP(C)c1nnn(C(=O)OC(F)(F)NC(=O)[C@H]2O[C@H]2C=O)n1 | 1.3 |
| CP(C)c1nnn(C(=O)OC(F)(F)NC(=O)[C@H]2O[C@@H]2C=O)n1 | 0.0 |